Heats of reaction, computed (gas phase, 298.15 K, ±0.02 eV)

reaction: reaction enthalpy (eV), Gibbs energy of reaction (eV), log10 K
- O=C(O)CCC(=O)O + methylamine (CN) ⇌ CNC(=O)CCC(=O)O + water (O): -0.297, -0.276, 4.7
- O=C(O)CCC(=O)O + methane (C) ⇌ acetic acid (CC(=O)O) + propionic acid (CCC(=O)O): 0.120, -0.023, 0.4
- O=C(O)CCC(=O)O + methanol (CO) ⇌ COC(=O)CCC(=O)O + water (O): -0.217, -0.178, 3.0
- O=C(O)CCC(=O)O + methane (C) ⇌ CCCC(=O)O + formic acid (O=CO): 0.445, 0.343, -5.8
- CN(C)C1CC1=O + hydrogen cyanide (C#N) ⇌ CN(C)C1CC1(O)C#N: -1.255, -0.743, 12.6
- CN(C)C1CC1=O + hydrogen ([H][H]) ⇌ CN(C)C1CC1O: -1.364, -0.949, 16.0
- CN(C)C1CC1=O + chlorine (ClCl) ⇌ CN(CCl)C1CC1=O + hydrogen chloride (Cl): -1.461, -1.445, 24.4
- CN(C)C1CC1=O + methylamine (CN) ⇌ CN=C1CC1N(C)C + water (O): -0.266, -0.210, 3.5
- CCCC=NO + methane (C) ⇌ ethane (CC) + CCC=NO: 0.120, 0.089, -1.5
- CCCC=NO + chlorine (ClCl) ⇌ CC(Cl)CC=NO + hydrogen chloride (Cl): -1.361, -1.331, 22.5
- CCCC=NO + methane (C) ⇌ C=NO + butane (CCCC): 0.303, 0.254, -4.3
- CCCC=NO + chlorine (ClCl) ⇌ ON=CCCCCl + hydrogen chloride (Cl): -1.255, -1.213, 20.5
- BrC1CCC(Br)C1 ⇌ BrC1C=CCC1 + hydrogen bromide (Br): 0.632, 0.138, -2.3
- BrC1CCC(Br)C1 + chlorine (ClCl) ⇌ ClC1C(Br)CCC1Br + hydrogen chloride (Cl): -1.221, -1.219, 20.6
- BrC1CCC(Br)C1 + hydrogen chloride (Cl) ⇌ ClC1CCC(Br)C1 + hydrogen bromide (Br): 0.082, 0.056, -0.9
- BrC1CCC(Br)C1 ⇌ BrC1CC=CC1 + hydrogen bromide (Br): 0.691, 0.202, -3.4
- CC(OO)[N+](=O)[O-] + 3 hydrogen ([H][H]) ⇌ CC(N)OO + 2 water (O): -4.680, -4.549, 76.9
- CC(OO)[N+](=O)[O-] + methane (C) ⇌ ethane (CC) + O=[N+]([O-])COO: 0.370, 0.331, -5.6
- CC(OO)[N+](=O)[O-] ⇌ CC(=O)[N+](=O)[O-] + water (O): -2.398, -2.903, 49.1
- CC(OO)[N+](=O)[O-] + chlorine (ClCl) ⇌ CC(Cl)(OO)[N+](=O)[O-] + hydrogen chloride (Cl): -1.061, -1.014, 17.1
- CCC1CCCC(O)S1 + chlorine (ClCl) ⇌ CCC1SC(O)CCC1Cl + hydrogen chloride (Cl): -1.331, -1.293, 21.9
- CCC1CCCC(O)S1 + methane (C) ⇌ ethane (CC) + CC1CCCC(O)S1: 0.105, 0.071, -1.2
- CCC1CCCC(O)S1 + hydrogen peroxide (OO) ⇌ CCC1CCCC(O)S1=O + water (O): -2.224, -2.171, 36.7
- CCC1CCCC(O)S1 ⇌ CCC1CCCC(=O)S1 + hydrogen ([H][H]): 0.584, 0.180, -3.0